## Electron affinities of radicals, computed (gas phase, 298.15 K, from a machine-learned potential, ±1.9 kJ/mol)

radical	anion	electron affinity (kJ/mol)
C=CC[N]C(=O)NC	C=CC[N-]C(=O)NC	235
C=CCNC(=O)[N]C	C=CCNC(=O)[N-]C	230